**Computed reaction enthalpies from bond strengths (isolated molecules, 298.15 K, bond dissociation enthalpies in kJ/mol, ±2 kJ/mol)**

C=C(C)CC(=O)OC + water, O -> methyl hydroperoxide, COO + C=C(C)CC=O; broken O-C in C=C(C)CC(=O)OC 417.1, O-H in water, O 496.4; formed O-O in methyl hydroperoxide, COO 184.3, C-H in C=C(C)CC=O 371.8; ΔH 913.5 - 556.1 = 357.4 kJ/mol

C=CC(=O)CC(=C)C + hydrogen sulfide, S -> C=CC(=O)S + isobutene, C=C(C)C; broken C-C in C=CC(=O)CC(=C)C 293.1, S-H in hydrogen sulfide, S 380.5; formed C-S in C=CC(=O)S 309.2, C-H in isobutene, C=C(C)C 372.2; ΔH 673.6 - 681.4 = -7.8 kJ/mol

C=CC(=O)CCC + bromine, BrBr -> C=CC(=O)Br + CCCBr; broken C-C in C=CC(=O)CCC 350.3, Br-Br in bromine, BrBr 192.5; formed C-Br in C=CC(=O)Br 287.2, C-Br in CCCBr 298.8; ΔH 542.8 - 586.0 = -43.2 kJ/mol

C=CC(=O)CCF + chlorine, ClCl -> vinyl chloride, C=CCl + O=C(Cl)CCF; broken C-C in C=CC(=O)CCF 402.7, Cl-Cl in chlorine, ClCl 242.0; formed C-Cl in vinyl chloride, C=CCl 396.0, C-Cl in O=C(Cl)CCF 352.3; ΔH 644.7 - 748.3 = -103.6 kJ/mol